Geometry and vibrations of CC(=O)c1cccc([C@H](C)[C@H]2CC[C@@H]3NCC[C@H]23)c1, C17H23NO, calculated (isolated molecules, Å, at the energy minimum)

Vibrational wavenumbers, cm⁻¹: 26, 37, 43, 56, 76, 132, 153, 176, 178, 186, 208, 244, 249, 277, 291, 354, 366, 376, 424, 435, 451, 479, 528, 555, 572, 593, 616, 618, 647, 710, 715, 733, 811, 820, 833, 843, 870, 895, 914, 918, 927, 940, 947, 966, 968, 989, 1007, 1015, 1018, 1029, 1042, 1047, 1052, 1077, 1104, 1112, 1124, 1126, 1136, 1144, 1156, 1183, 1201, 1222, 1223, 1243, 1259, 1278, 1288, 1301, 1306, 1320, 1324, 1332, 1343, 1347, 1350, 1358, 1373, 1385, 1394, 1395, 1412, 1464, 1464, 1478, 1488, 1492, 1494, 1502, 1504, 1509, 1512, 1523, 1632, 1650, 1744, 2980, 3012, 3017, 3032, 3035, 3040, 3046, 3046, 3053, 3074, 3098, 3103, 3108, 3108, 3114, 3116, 3123, 3165, 3170, 3186, 3194, 3214, 3515
Zero-point energy: 231.8 kcal/mol
Entropy at 298.15 K (vibrations below 60 cm^-1 counted as 60): 559.1 J/(mol K)
Rotational constants (GHz): 0.604, 0.231, 0.215

42
CC(=O)c1cccc([C@H](C)[C@H]2CC[C@@H]3NCC[C@H]23)c1
C -2.6637 -1.4828 -3.1356
C -1.9290 -2.6489 -2.5214
O -1.8153 -3.6985 -3.1223
C -1.3434 -2.4865 -1.1554
C -0.7053 -3.5827 -0.5693
C -0.1492 -3.4579 0.6927
C -0.2182 -2.2416 1.3711
C -0.8430 -1.1353 0.8033
C -0.8676 0.1966 1.5172
C -2.2899 0.7416 1.6391
C 0.0704 1.2022 0.8390
C 0.1400 2.5647 1.5353
C 1.3871 3.1962 0.9319
C 2.4018 2.0498 0.8519
N 3.2236 2.1168 -0.3645
C 2.5246 1.2713 -1.3377
C 1.9777 0.0880 -0.5366
C 1.5401 0.7442 0.7794
C -1.4112 -1.2783 -0.4648
H -2.0031 -0.6213 -3.2337
H -3.0268 -1.7769 -4.1148
H -3.5018 -1.1852 -2.5056
H -0.6613 -4.5116 -1.1189
H 0.3414 -4.3033 1.1544
H 0.2243 -2.1510 2.3552
H -0.4788 0.0304 2.5277
H -2.9510 0.0018 2.0893
H -2.6947 1.0025 0.6600
H -2.3109 1.6389 2.2552
H -0.2867 1.3650 -0.1870
H 0.2708 2.4126 2.6121
H -0.7553 3.1683 1.3927
H 1.1748 3.5376 -0.0836
H 1.7665 4.0503 1.4903
H 3.0523 2.0573 1.7261
H 4.1238 1.6949 -0.1737
H 3.1913 0.9882 -2.1493
H 1.7016 1.8460 -1.7700
H 1.1669 -0.4422 -1.0353
H 2.7822 -0.6277 -0.3549
H 1.7444 0.0941 1.6324
H -1.8995 -0.4278 -0.9218